Acidities, computed (isolated molecules, 298.15 K, ±0.02 eV)

**CSC=NN**

| ion formed | atom | deprotonation enthalpy (eV) |
| --- | --- | --- |
| CSC=N[NH-] | N | 15.904 |

**N#CCC=[O+][O-]**

| ion formed | atom | deprotonation enthalpy (eV) |
| --- | --- | --- |
| N#C[CH-]C=[O+][O-] | C | 13.613 |

**CSc1cccc(CCNC(C)=O)c1**

| ion formed | atom | deprotonation enthalpy (eV) |
| --- | --- | --- |
| CSc1cccc(CC[N-]C(C)=O)c1 | N | 15.343 |
| [CH2-]C(=O)NCCc1cccc(SC)c1 | C | 15.983 |

**Cc1cc(Br)c2cncnc2c1C(=O)O**

| ion formed | atom | deprotonation enthalpy (eV) |
| --- | --- | --- |
| Cc1cc(Br)c2cncnc2c1C(=O)[O-] | O | 14.576 |

**NCc1cnc[nH]1**

| ion formed | atom | deprotonation enthalpy (eV) |
| --- | --- | --- |
| NCc1cnc[n-]1 | N | 15.039 |
| [NH-]Cc1cnc[nH]1 | N | 16.501 |

**O=C(OCF)c1cccc(S)c1**

| ion formed | atom | deprotonation enthalpy (eV) |
| --- | --- | --- |
| O=C(OCF)c1cccc([S-])c1 | S | 14.403 |

**C#CCOC(=O)c1cccc(Br)c1**

| ion formed | atom | deprotonation enthalpy (eV) |
| --- | --- | --- |
| [C-]#CCOC(=O)c1cccc(Br)c1 | C | 15.935 |

**CCc1ccc2c([N+](=O)[O-])c[nH]c2c1**

| ion formed | atom | deprotonation enthalpy (eV) |
| --- | --- | --- |
| CCc1ccc2c([N+](=O)[O-])c[n-]c2c1 | N | 14.237 |